A distorted molecule, calculated positions (bohr) and forces (hartree/bohr, ±0.00018). Atoms in the order of the SMILES, hydrogens last

CC(C)(C)CC(=N)Cc1ccccc1:

Energy above the relaxed shape: 0.0061 hartree

33
positions, forces
C -2.738 3.639 -3.850 0.0000 -0.0004 0.0001
C -1.153 4.426 -1.573 0.0000 -0.0001 -0.0002
C -1.524 7.246 -1.092 -0.0004 0.0001 -0.0004
C 1.634 3.920 -2.127 -0.0001 -0.0003 0.0001
C -2.022 3.005 0.823 0.0001 -0.0001 0.0005
C -1.517 0.199 0.813 -0.0002 0.0000 -0.0002
N -3.006 -1.260 -0.389 0.0002 -0.0003 0.0001
C 0.769 -0.656 2.334 0.0004 -0.0003 -0.0006
C 1.383 -3.410 2.070 -0.0003 0.0005 0.0003
C 0.276 -5.195 3.660 0.0001 0.0002 -0.0004
C 0.771 -7.758 3.355 0.0001 -0.0030 0.0005
C 2.382 -8.569 1.445 0.0097 -0.0482 -0.0061
C 3.493 -6.803 -0.155 0.0010 -0.0029 -0.0009
C 2.991 -4.245 0.157 -0.0003 0.0003 0.0005
H -4.732 4.051 -3.529 -0.0001 0.0001 0.0001
H -2.575 1.622 -4.220 0.0000 0.0002 0.0001
H -2.126 4.675 -5.524 0.0001 0.0002 -0.0002
H -0.366 7.889 0.487 0.0002 0.0001 0.0003
H -0.999 8.338 -2.761 0.0000 0.0000 0.0002
H -3.496 7.660 -0.654 0.0002 0.0000 0.0000
H 1.961 1.933 -2.573 -0.0001 0.0002 0.0001
H 2.824 4.436 -0.522 0.0000 0.0000 0.0000
H 2.244 5.032 -3.751 0.0000 0.0000 0.0000
H -1.083 3.855 2.458 -0.0001 -0.0001 -0.0003
H -4.052 3.290 1.043 0.0000 0.0001 -0.0001
H -2.417 -3.092 -0.244 -0.0001 0.0003 0.0000
H 2.384 0.501 1.779 -0.0001 0.0000 0.0000
H 0.389 -0.190 4.310 -0.0001 0.0001 0.0005
H -0.983 -4.572 5.148 0.0001 -0.0001 -0.0001
H -0.098 -9.118 4.607 0.0000 0.0003 -0.0001
H 2.811 -10.756 1.181 -0.0104 0.0526 0.0064
H 4.750 -7.420 -1.643 -0.0001 0.0002 0.0002
H 3.858 -2.877 -1.093 0.0001 0.0000 -0.0002

Bond to hydrogen, length, relaxed length, force on H away from its neighbour:
C1–H15 2.061 2.061 0.0001
C1–H16 2.057 2.057 -0.0002
C1–H17 2.062 2.062 0.0003
C3–H18 2.061 2.061 0.0004
C3–H19 2.062 2.062 -0.0002
C3–H20 2.062 2.062 -0.0002
C4–H21 2.063 2.063 -0.0002
C4–H22 2.064 2.064 0.0000
C4–H23 2.061 2.061 0.0000
C5–H24 2.068 2.068 -0.0003
C5–H25 2.062 2.062 0.0000
N7–H26 1.930 1.930 -0.0003
C8–H27 2.063 2.063 -0.0001
C8–H28 2.065 2.065 0.0005
C10–H29 2.046 2.046 -0.0002
C11–H30 2.043 2.043 -0.0003
C12–H31 2.244 2.042 -0.0540
C13–H32 2.043 2.043 -0.0003
C14–H33 2.046 2.046 0.0002